**Conformers, computed (isolated molecules, atoms numbered as in the SMILES, hydrogens last, from a machine-learned potential, ±0.4 kJ/mol)**

O=C1CC(=O)N(c2ccco2)C(=O)N1

| conformer | shape | ΔE (kJ/mol) |
| --- | --- | --- |
| 1 | C4-N6-C7-C8 -89° | 0.00 |
| 2 | C4-N6-C7-C8 92° | 0.19 |

CC(=O)N/C=C/c1ccc(C#N)cc1

| conformer | shape | ΔE (kJ/mol) |
| --- | --- | --- |
| 1 | C1-C2-N4-C5 179°; C2-N4-C5-C6 179°; C5-C6-C7-C8 -6° | 0.00 |
| 2 | C1-C2-N4-C5 1°; C2-N4-C5-C6 177°; C5-C6-C7-C8 168° | 7.18 |
| 3 | C1-C2-N4-C5 -177°; C2-N4-C5-C6 0°; C5-C6-C7-C8 19° | 7.90 |
| 4 | C1-C2-N4-C5 4°; C2-N4-C5-C6 21°; C5-C6-C7-C8 19° | 21.02 |

CC(=O)NC(O)(O)CF

| conformer | shape | ΔE (kJ/mol) |
| --- | --- | --- |
| 1 | C1-C2-N4-C5 -169°; C2-N4-C5-O6 -167°; N4-C5-O6-H14 78°; N4-C5-O7-H15 42°; N4-C5-C8-F9 53°; hydrogen bond O7-H···O3 1.83 Å | 0.00 |
| 2 | C1-C2-N4-C5 -173°; C2-N4-C5-O6 64°; N4-C5-O6-H14 -60°; N4-C5-O7-H15 56°; N4-C5-C8-F9 -47°; hydrogen bond O6-H···O3 2.29 Å; hydrogen bond O7-H···O3 2.04 Å | 1.71 |
| 3 | C1-C2-N4-C5 169°; C2-N4-C5-O6 43°; N4-C5-O6-H14 -42°; N4-C5-O7-H15 162°; N4-C5-C8-F9 54°; hydrogen bond O6-H···O3 1.80 Å | 3.64 |
| 4 | C1-C2-N4-C5 -174°; C2-N4-C5-O6 -152°; N4-C5-O6-H14 87°; N4-C5-O7-H15 33°; N4-C5-C8-F9 -55°; hydrogen bond O7-H···O3 1.74 Å | 5.90 |
| 5 | C1-C2-N4-C5 -177°; C2-N4-C5-O6 -62°; N4-C5-O6-H14 59°; N4-C5-O7-H15 -63°; N4-C5-C8-F9 -180°; hydrogen bond O6-H···O3 2.11 Å; hydrogen bond O7-H···O3 2.21 Å | 19.97 |

CC[C@@H]1C[N@]1C

| conformer | shape | ΔE (kJ/mol) |
| --- | --- | --- |
| 1 | C1-C2-C3-C4 153° | 0.00 |
| 2 | C1-C2-C3-C4 -94° | 0.32 |